# Bond lengths and angles (computed, isolated molecules, atoms numbered as in the SMILES, hydrogens last)

## CC(C)[C@H]1CCCCCNC1

bond: length (Å)
- C1-C2: 1.527
- C2-C3: 1.526
- C2-C4: 1.541
- C4-C5: 1.534
- C5-C6: 1.538
- C6-C7: 1.534
- C7-C8: 1.525
- C8-C9: 1.520
- C9-N10: 1.459
- N10-C11: 1.466
- C11-C4: 1.531

angle: value (degrees)
- C1-C2-C3: 110.0
- C1-C2-C4: 113.7
- C3-C2-C4: 112.4
- C2-C4-C5: 110.8
- C2-C4-C11: 112.2
- C5-C4-C11: 114.5
- C4-C5-C6: 115.4
- C5-C6-C7: 115.1
- C6-C7-C8: 116.7
- C7-C8-C9: 116.0
- C8-C9-N10: 112.9
- C9-N10-C11: 115.1
- N10-C11-C4: 112.6

## O=[N+]([O-])[C@H]1CCO[C@H]2O[C@H](Cl)S[C@]2(C(F)F)C1

bond: length (Å)
- O1=N2: 1.220
- N2-O3: 1.221
- N2-C4: 1.508
- C4-C5: 1.527
- C5-C6: 1.520
- C6-O7: 1.422
- O7-C8: 1.376
- C8-O9: 1.415
- O9-C10: 1.374
- C10-Cl11: 1.805
- C10-S12: 1.825
- S12-C13: 1.823
- C13-C14: 1.531
- C14-F15: 1.357
- C14-F16: 1.356
- C13-C17: 1.544
- C17-C4: 1.530
- C13-C8: 1.541

angle: value (degrees)
- O1-N2-O3: 125.5
- O1-N2-C4: 117.0
- O3-N2-C4: 117.4
- N2-C4-C5: 108.1
- N2-C4-C17: 105.8
- C5-C4-C17: 116.1
- C4-C5-C6: 113.2
- C5-C6-O7: 114.2
- C6-O7-C8: 112.8
- O7-C8-O9: 106.3
- O7-C8-C13: 114.2
- O9-C8-C13: 106.1
- C8-O9-C10: 108.8
- O9-C10-Cl11: 111.5

## O=[N+]([O-])[C@H]1CCO[C@H]2O[C@H](Cl)S[C@@]2(C(F)F)C1

bond: length (Å)
- O1=N2: 1.220
- N2-O3: 1.220
- N2-C4: 1.507
- C4-C5: 1.527
- C5-C6: 1.516
- C6-O7: 1.422
- O7-C8: 1.394
- C8-O9: 1.396
- O9-C10: 1.397
- C10-Cl11: 1.770
- C10-S12: 1.825
- S12-C13: 1.818
- C13-C14: 1.527
- C14-F15: 1.367
- C14-F16: 1.350
- C13-C17: 1.535
- C17-C4: 1.528
- C13-C8: 1.540

angle: value (degrees)
- O1-N2-O3: 125.5
- O1-N2-C4: 117.8
- O3-N2-C4: 116.7
- N2-C4-C5: 105.6
- N2-C4-C17: 109.2
- C5-C4-C17: 113.5
- C4-C5-C6: 112.8
- C5-C6-O7: 112.8
- C6-O7-C8: 114.0
- O7-C8-O9: 109.6
- O7-C8-C13: 112.0
- O9-C8-C13: 107.4
- C8-O9-C10: 111.4
- O9-C10-Cl11: 108.1

## O=[N+]([O-])[C@H]1CCO[C@@H]2O[C@H](Cl)S[C@@]2(C(F)F)C1

bond: length (Å)
- O1=N2: 1.220
- N2-O3: 1.221
- N2-C4: 1.521
- C4-C5: 1.529
- C5-C6: 1.521
- C6-O7: 1.420
- O7-C8: 1.382
- C8-O9: 1.416
- O9-C10: 1.387
- C10-Cl11: 1.796
- C10-S12: 1.814
- S12-C13: 1.814
- C13-C14: 1.533
- C14-F15: 1.361
- C14-F16: 1.356
- C13-C17: 1.542
- C17-C4: 1.527
- C13-C8: 1.538

angle: value (degrees)
- O1-N2-O3: 125.0
- O1-N2-C4: 115.8
- O3-N2-C4: 119.2
- N2-C4-C5: 107.9
- N2-C4-C17: 111.8
- C5-C4-C17: 119.0
- C4-C5-C6: 116.2
- C5-C6-O7: 114.3
- C6-O7-C8: 112.9
- O7-C8-O9: 105.3
- O7-C8-C13: 114.1
- O9-C8-C13: 107.4
- C8-O9-C10: 113.0
- O9-C10-Cl11: 108.5

## C=Cc1ccc(CO)c2c1ccc1ncncc12

bond: length (Å)
- C1=C2: 1.335
- C2-C3: 1.474
- C3:C4: 1.380
- C4:C5: 1.394
- C5:C6: 1.384
- C6-C7: 1.506
- C7-O8: 1.425
- C6:C9: 1.425
- C9:C10: 1.422
- C10:C11: 1.436
- C11:C12: 1.352
- C12:C13: 1.426
- C13:N14: 1.354
- N14:C15: 1.315
- C15:N16: 1.345
- N16:C17: 1.323
- C17:C18: 1.413
- C10:C3: 1.421
- C18:C13: 1.410
- C18:C9: 1.457

angle: value (degrees)
- C1-C2-C3: 123.8
- C2-C3-C4: 119.7
- C2-C3-C10: 121.3
- C4-C3-C10: 118.9
- C3-C4-C5: 120.2
- C4-C5-C6: 122.3
- C5-C6-C7: 115.7
- C5-C6-C9: 119.1
- C7-C6-C9: 125.2
- C6-C7-O8: 113.7
- C6-C9-C10: 118.1
- C6-C9-C18: 124.5
- C10-C9-C18: 117.3
- C9-C10-C11: 119.8

## N=C(CCO)CB(O)O

bond: length (Å)
- N1=C2: 1.277
- C2-C3: 1.509
- C3-C4: 1.515
- C4-O5: 1.419
- C2-C6: 1.503
- C6-B7: 1.587
- B7-O8: 1.350
- B7-O9: 1.367

angle: value (degrees)
- N1-C2-C3: 123.1
- N1-C2-C6: 119.8
- C3-C2-C6: 117.1
- C2-C3-C4: 112.9
- C3-C4-O5: 107.1
- C2-C6-B7: 117.3
- C6-B7-O8: 123.5
- C6-B7-O9: 116.5
- O8-B7-O9: 120.1